Bond lengths and angles, computed (isolated molecules, atoms numbered as in the SMILES, hydrogens last):

CO[C@@H]1CC[C@@]2(OC3CCCCCC3)CCCC[C@H]12:

| bond | length (Å) |
| --- | --- |
| C1-O2 | 1.409 |
| O2-C3 | 1.419 |
| C3-C4 | 1.544 |
| C4-C5 | 1.538 |
| C5-C6 | 1.528 |
| C6-O7 | 1.427 |
| O7-C8 | 1.428 |
| C8-C9 | 1.549 |
| C9-C10 | 1.527 |
| C10-C11 | 1.543 |
| C11-C12 | 1.527 |
| C12-C13 | 1.525 |
| C13-C14 | 1.530 |
| C6-C15 | 1.523 |
| C15-C16 | 1.530 |
| C16-C17 | 1.528 |
| C17-C18 | 1.531 |
| C18-C19 | 1.518 |
| C19-C3 | 1.539 |
| C19-C6 | 1.532 |
| C14-C8 | 1.525 |

| angle | value (degrees) |
| --- | --- |
| C1-O2-C3 | 113.6 |
| O2-C3-C4 | 108.4 |
| O2-C3-C19 | 115.0 |
| C4-C3-C19 | 104.0 |
| C3-C4-C5 | 106.9 |
| C4-C5-C6 | 103.8 |
| C5-C6-O7 | 111.0 |
| C5-C6-C15 | 117.5 |
| C5-C6-C19 | 101.2 |
| O7-C6-C15 | 110.5 |
| O7-C6-C19 | 105.3 |
| C15-C6-C19 | 110.4 |
| C6-O7-C8 | 117.5 |
| O7-C8-C9 | 108.9 |

CO[C@@H]1CC[C@]2(OC3CCCCCC3)CCCC[C@@H]12:

| bond | length (Å) |
| --- | --- |
| C1-O2 | 1.408 |
| O2-C3 | 1.416 |
| C3-C4 | 1.550 |
| C4-C5 | 1.544 |
| C5-C6 | 1.531 |
| C6-O7 | 1.436 |
| O7-C8 | 1.429 |
| C8-C9 | 1.525 |
| C9-C10 | 1.530 |
| C10-C11 | 1.529 |
| C11-C12 | 1.530 |
| C12-C13 | 1.529 |
| C13-C14 | 1.528 |
| C6-C15 | 1.522 |
| C15-C16 | 1.532 |
| C16-C17 | 1.529 |
| C17-C18 | 1.529 |
| C18-C19 | 1.514 |
| C19-C3 | 1.517 |
| C19-C6 | 1.527 |
| C14-C8 | 1.523 |

| angle | value (degrees) |
| --- | --- |
| C1-O2-C3 | 112.0 |
| O2-C3-C4 | 113.7 |
| O2-C3-C19 | 108.9 |
| C4-C3-C19 | 104.2 |
| C3-C4-C5 | 105.9 |
| C4-C5-C6 | 104.0 |
| C5-C6-O7 | 110.4 |
| C5-C6-C15 | 117.6 |
| C5-C6-C19 | 101.0 |
| O7-C6-C15 | 111.2 |
| O7-C6-C19 | 105.4 |
| C15-C6-C19 | 110.1 |
| C6-O7-C8 | 116.9 |
| O7-C8-C9 | 108.8 |

O=C(Oc1nnc(B(O)O)c2nncnc12)c1ccc(C(F)F)[nH]1:

| bond | length (Å) |
| --- | --- |
| O1=C2 | 1.203 |
| C2-O3 | 1.372 |
| O3-C4 | 1.366 |
| C4:N5 | 1.293 |
| N5:N6 | 1.370 |
| N6:C7 | 1.315 |
| C7-B8 | 1.600 |
| B8-O9 | 1.348 |
| B8-O10 | 1.347 |
| C7:C11 | 1.430 |
| C11:N12 | 1.359 |
| N12:N13 | 1.299 |
| N13:C14 | 1.364 |
| C14:N15 | 1.314 |
| N15:C16 | 1.345 |
| C2-C17 | 1.447 |
| C17:C18 | 1.382 |
| C18:C19 | 1.410 |
| C19:C20 | 1.382 |
| C20-C21 | 1.489 |
| C21-F22 | 1.352 |
| C21-F23 | 1.361 |
| C20:N24 | 1.355 |
| C16:C4 | 1.428 |
| N24:C17 | 1.367 |
| C16:C11 | 1.391 |

| angle | value (degrees) |
| --- | --- |
| O1-C2-O3 | 123.1 |
| O1-C2-C17 | 125.6 |
| O3-C2-C17 | 111.4 |
| C2-O3-C4 | 115.0 |
| O3-C4-N5 | 116.6 |
| O3-C4-C16 | 119.5 |
| N5-C4-C16 | 123.8 |
| C4-N5-N6 | 119.8 |
| N5-N6-C7 | 121.6 |
| N6-C7-B8 | 114.8 |
| N6-C7-C11 | 120.2 |
| B8-C7-C11 | 125.0 |
| C7-B8-O9 | 117.7 |
| C7-B8-O10 | 122.2 |

CC(=O)c1ccc(N(C(=O)[C@@H]2CO2)C(C)(C)C)c(F)n1:

| bond | length (Å) |
| --- | --- |
| C1-C2 | 1.500 |
| C2=O3 | 1.213 |
| C2-C4 | 1.504 |
| C4:C5 | 1.387 |
| C5:C6 | 1.390 |
| C6:C7 | 1.388 |
| C7-N8 | 1.418 |
| N8-C9 | 1.370 |
| C9=O10 | 1.217 |
| C9-C11 | 1.512 |
| C11-C12 | 1.455 |
| C12-O13 | 1.436 |
| N8-C14 | 1.502 |
| C14-C15 | 1.528 |
| C14-C16 | 1.526 |
| C14-C17 | 1.525 |
| C7:C18 | 1.399 |
| C18-F19 | 1.333 |
| C18:N20 | 1.302 |
| N20:C4 | 1.344 |
| O13-C11 | 1.434 |

| angle | value (degrees) |
| --- | --- |
| C1-C2-O3 | 123.0 |
| C1-C2-C4 | 117.5 |
| O3-C2-C4 | 119.5 |
| C2-C4-C5 | 120.1 |
| C2-C4-N20 | 116.9 |
| C5-C4-N20 | 122.9 |
| C4-C5-C6 | 118.4 |
| C5-C6-C7 | 119.4 |
| C6-C7-N8 | 122.5 |
| C6-C7-C18 | 116.3 |
| N8-C7-C18 | 121.2 |
| C7-N8-C9 | 118.7 |
| C7-N8-C14 | 120.1 |
| C9-N8-C14 | 120.7 |